Conformers of C=Cc1ccc2c(/N=C/NNc3cnno3)cc(S)c(Br)c2c1, calculated (gas phase, atoms numbered as in the SMILES, hydrogens last, machine-learned potential, ±0.4 kJ/mol)

{"conformer": "1", "shape": "C1-C2-C3-C4 1°; C6-C7-N8-C9 -128°; N8-C9-N10-N11 11°; C9-N10-N11-C12 -86°; N10-N11-C12-C13 -21°", "energy_above_the_lowest_kj_per_mol": 0.0}
{"conformer": "2", "shape": "C1-C2-C3-C4 -163°; C6-C7-N8-C9 -132°; N8-C9-N10-N11 11°; C9-N10-N11-C12 -86°; N10-N11-C12-C13 -21°", "energy_above_the_lowest_kj_per_mol": 2.9}
{"conformer": "3", "shape": "C1-C2-C3-C4 -164°; C6-C7-N8-C9 -131°; N8-C9-N10-N11 11°; C9-N10-N11-C12 -85°; N10-N11-C12-C13 -22°", "energy_above_the_lowest_kj_per_mol": 3.0}
{"conformer": "4", "shape": "C1-C2-C3-C4 167°; C6-C7-N8-C9 135°; N8-C9-N10-N11 10°; C9-N10-N11-C12 -96°; N10-N11-C12-C13 -20°", "energy_above_the_lowest_kj_per_mol": 5.2}